# Computed isomers (gas phase, 298.15 K, ±1.2 kJ/mol)

## C10H11ClO2

{"isomer": "O=C1[C@H](CCl)CC[C@@H]1c1ccco1", "relative_enthalpy_kj_per_mol": 1.9}
{"isomer": "O=C1[C@H](CCl)CC[C@H]1c1ccco1", "relative_enthalpy_kj_per_mol": 0.0}

## C14H21N3O5Si

{"isomer": "C[Si](C)(CC(=O)Oc1cccnn1)[C@H]1C[C@@]2(NO)O[C@H](O)C[C@H]12", "relative_enthalpy_kj_per_mol": 123.7}
{"isomer": "C[Si](C)(CC(=O)Oc1cccnn1)[C@H]1C[C@]2(NO)O[C@H](O)C[C@@H]12", "relative_enthalpy_kj_per_mol": 121.5}
{"isomer": "C[Si](C)(CC(=O)Oc1cccnn1)[C@H]1C[C@]2(NO)O[C@@H](O)C[C@@H]12", "relative_enthalpy_kj_per_mol": 121.4}
{"isomer": "C[Si](C)(CC(=O)Oc1cccnn1)[C@H]1C[C@]2(NO)O[C@@H](O)C[C@H]12", "relative_enthalpy_kj_per_mol": 0.0}